A relaxed molecule: calculated positions (Å); atoms in the order of the SMILES, hydrogens last

# OCC(=S)c1ccccc1

Positions:
O1 -0.843 -0.733 3.575
C2 -0.446 -0.872 2.245
C3 -0.468 0.405 1.432
S4 -0.922 1.800 2.143
C5 -0.063 0.301 0.016
C6 0.320 -0.930 -0.533
C7 0.701 -1.024 -1.865
C8 0.706 0.109 -2.671
C9 0.327 1.337 -2.137
C10 -0.054 1.432 -0.809
H11 -1.034 0.208 3.712
H12 0.572 -1.272 2.202
H13 -1.099 -1.595 1.743
H14 0.324 -1.824 0.073
H15 0.995 -1.981 -2.271
H16 1.002 0.034 -3.708
H17 0.328 2.221 -2.759
H18 -0.348 2.384 -0.390

Bonds of each atom but hydrogen, with their lengths:
O1: C2 1.395, H11 0.970
C2: O1 1.395, C3 1.514, H12 1.095, H13 1.096
C3: C2 1.514, S4 1.630, C5 1.476
S4: C3 1.630
C5: C3 1.476, C6 1.401, C10 1.400
C6: C5 1.401, C7 1.389, H14 1.080
C7: C6 1.389, C8 1.390, H15 1.080
C8: C7 1.390, C9 1.392, H16 1.081
C9: C8 1.392, C10 1.385, H17 1.081
C10: C5 1.400, C9 1.385, H18 1.081

Double bond: C3=S4
Aromatic bonds: C5:C6, C5:C10, C6:C7, C7:C8, C8:C9, C9:C10

Angles: O1–C2–C3 115°, C2–C3–S4 119°, C2–C3–C5 117°, S4–C3–C5 124°, C3–C5–C6 121°, C3–C5–C10 121°, C6–C5–C10 118°, C5–C6–C7 121°, C6–C7–C8 120°, C7–C8–C9 120°, C8–C9–C10 120°, C5–C10–C9 121°